Computed positions (Å), relaxed molecules. Atoms in no particular order

27
C11H13NO2
C 1.30 -0.35 0.24
H 3.83 2.04 -1.50
H 3.10 -0.04 -2.63
C 3.12 1.37 -1.02
C 0.26 -1.23 0.87
C 1.73 0.82 0.87
H -1.53 1.02 -1.56
C 2.63 1.68 0.25
H -3.57 -0.02 -0.73
H -1.50 0.76 1.34
O -2.03 -3.03 1.28
O -3.36 -1.27 0.90
H -3.85 0.73 0.86
H 1.49 -1.56 -1.53
H 2.95 2.58 0.75
H -1.07 -1.29 -0.83
C -3.22 0.03 0.30
C -1.74 0.37 0.35
H 1.35 1.06 1.85
C 2.71 0.20 -1.65
C -1.11 -1.03 0.23
N -1.41 1.38 -0.62
H 0.53 -2.28 0.77
C 1.81 -0.65 -1.03
C -2.17 -1.92 0.86
H 0.18 -1.02 1.93
H -0.44 1.65 -0.54

Bonds of each atom but hydrogen, with their lengths:
C1: C5 1.50, C6 1.40, C24 1.40
C4: H2 1.09, C8 1.40, C20 1.39
C5: C1 1.50, C21 1.53, H23 1.09, H26 1.08
C6: C1 1.40, C8 1.39, H19 1.08
C8: C4 1.40, C6 1.39, H15 1.08
O11: C25 1.20
O12: C17 1.44, C25 1.36
C17: H9 1.09, O12 1.44, H13 1.10, C18 1.52
C18: H10 1.09, C17 1.52, C21 1.54, N22 1.44
C20: H3 1.08, C4 1.39, C24 1.38
C21: C5 1.53, H16 1.09, C18 1.54, C25 1.52
N22: H7 1.01, C18 1.44, H27 1.01
C24: C1 1.40, H14 1.09, C20 1.38
C25: O11 1.20, O12 1.36, C21 1.52

Double bond: O11=C25
Aromatic bonds: C1:C6, C1:C24, C4:C8, C4:C20, C6:C8, C20:C24

SMILES: N[C@H]1COC(=O)[C@@H]1Cc1ccccc1

Atoms in the order of the SMILES: N22, C18, C17, O12, C25, O11, C21, C5, C1, C24, C20, C4, C8, C6

21
C5H11N3O2
C 1.20 -0.52 1.99
O -0.79 -0.94 -1.30
H -2.53 0.32 -2.34
H -0.29 -0.90 4.23
H 1.09 1.24 -2.34
H -2.88 1.29 -3.60
H -0.17 2.12 -1.47
N 0.58 -0.84 0.93
C 1.29 -1.52 3.10
H 0.92 -1.52 5.11
C -0.12 0.03 -1.10
H 1.63 0.47 2.13
H -0.66 0.18 -3.78
N 0.72 -0.94 4.31
H -0.68 1.94 -3.89
C 0.04 1.20 -2.03
H 0.83 -2.45 2.76
C -0.88 1.10 -3.23
H 2.35 -1.71 3.29
N -2.28 1.19 -2.79
O 0.63 0.25 0.02

Bonds of each atom but hydrogen, with their lengths:
C1: N8 1.27, C9 1.50, H12 1.09
O2: C11 1.20
N8: C1 1.27, O21 1.42
C9: C1 1.50, N14 1.46, H17 1.09, H19 1.09
C11: O2 1.20, C16 1.50, O21 1.37
N14: H4 1.01, C9 1.46, H10 1.01
C16: H5 1.10, H7 1.10, C11 1.50, C18 1.52
C18: H13 1.09, H15 1.09, C16 1.52, N20 1.47
N20: H3 1.01, H6 1.01, C18 1.47
O21: N8 1.42, C11 1.37

Double bonds: C1=N8, O2=C11

SMILES: NC/C=N/OC(=O)CCN

Atoms in the order of the SMILES: N14, C9, C1, N8, O21, C11, O2, C16, C18, N20

19
C6H10N2O
H 2.29 1.10 -0.52
C -0.01 -2.15 0.12
N 1.57 1.38 0.14
H 1.97 -1.59 0.75
C -0.84 2.10 -0.02
N -3.02 0.67 0.16
C 0.25 1.14 -0.44
H 1.58 -1.15 -0.92
H -0.59 2.53 0.95
H -0.96 2.92 -0.73
H 0.42 0.26 1.56
C -2.10 1.36 0.08
H 0.34 -3.15 -0.13
H 0.19 0.79 -1.46
O -0.99 -1.81 -0.84
H -0.44 -2.19 1.12
C 0.79 0.19 0.54
C 1.18 -1.19 0.10
H -1.63 -1.20 -0.44

Bonds of each atom but hydrogen, with their lengths:
C2: H13 1.09, O15 1.41, H16 1.09, C18 1.53
N3: H1 1.02, C7 1.46, C17 1.48
C5: C7 1.51, H9 1.09, H10 1.09, C12 1.46
N6: C12 1.15
C7: N3 1.46, C5 1.51, H14 1.08, C17 1.47
C12: C5 1.46, N6 1.15
O15: C2 1.41, H19 0.97
C17: N3 1.48, C7 1.47, H11 1.09, C18 1.50
C18: C2 1.53, H4 1.10, H8 1.10, C17 1.50

Triple bond: N6#C12

SMILES: N#CC[C@H]1N[C@@H]1CCO

Atoms in the order of the SMILES: N6, C12, C5, C7, N3, C17, C18, C2, O15

33
C13H15ClO4
Cl 3.90 -0.19 -3.84
C -1.08 -2.08 1.35
C -2.45 1.00 -1.85
C -1.84 1.04 -0.47
H 1.75 -1.70 4.74
C 0.77 -2.10 4.48
O 1.20 -1.26 2.27
C 0.74 1.86 -2.53
H -0.26 1.90 0.68
H 1.34 0.04 0.26
H -0.83 2.90 -0.65
H 3.16 -0.82 -1.17
C 1.44 0.42 -0.75
H -2.56 1.42 0.26
C 2.62 0.41 -2.84
H -3.36 0.40 -1.84
C 0.56 1.39 -1.23
H -2.71 2.01 -2.17
H 0.00 -1.63 5.09
H 1.90 1.76 -4.35
C -0.57 1.88 -0.37
H -1.97 -2.67 1.15
H -1.75 0.57 -2.57
C 2.47 -0.07 -1.55
O -0.71 -2.36 2.68
C 0.49 -1.84 3.04
H 0.74 -3.17 4.68
H 0.07 2.62 -2.92
O -1.55 -0.34 -0.13
O -1.55 0.17 2.07
C 1.76 1.38 -3.34
H -0.30 -2.35 0.65
C -1.42 -0.61 1.17

Bonds of each atom but hydrogen, with their lengths:
Cl1: C15 1.73
C2: H22 1.09, O25 1.41, H32 1.08, C33 1.52
C3: C4 1.51, H16 1.09, H18 1.09, H23 1.09
C4: C3 1.51, H14 1.09, C21 1.53, O29 1.45
C6: H5 1.09, H19 1.09, C26 1.49, H27 1.09
O7: C26 1.20
C8: C17 1.39, H28 1.09, C31 1.39
C13: H10 1.08, C17 1.39, C24 1.39
C15: Cl1 1.73, C24 1.38, C31 1.39
C17: C8 1.39, C13 1.39, C21 1.50
C21: C4 1.53, H9 1.09, H11 1.09, C17 1.50
C24: H12 1.09, C13 1.39, C15 1.38
O25: C2 1.41, C26 1.36
C26: C6 1.49, O7 1.20, O25 1.36
O29: C4 1.45, C33 1.33
O30: C33 1.20
C31: C8 1.39, C15 1.39, H20 1.09
C33: C2 1.52, O29 1.33, O30 1.20

Double bonds: O7=C26, O30=C33
Aromatic bonds: C8:C17, C8:C31, C13:C17, C13:C24, C15:C24, C15:C31

SMILES: CC(=O)OCC(=O)O[C@H](C)Cc1ccc(Cl)cc1

Atoms in the order of the SMILES: C6, C26, O7, O25, C2, C33, O30, O29, C4, C3, C21, C17, C13, C24, C15, Cl1, C31, C8